Proton affinity by substituent (calculated, gas phase, 298.15 K, from a machine-learned potential, ±2 kJ/mol)

substituent: molecule | product | proton affinity (kJ/mol)
cyano: CN(C)C(N)(C#N)CC#N | CN(C)C([NH3+])(C#N)CC#N | 841
H: CN(C)C(C)(N)C#N | CN(C)C(C)([NH3+])C#N | 874
4-(trifluoromethyl)phenyl: CN(C)C(N)(C#N)Cc1ccc(C(F)(F)F)cc1 | CN(C)C([NH3+])(C#N)Cc1ccc(C(F)(F)F)cc1 | 881
methylthio: CSCC(N)(C#N)N(C)C | CSCC([NH3+])(C#N)N(C)C | 890
isopropenyl: C=C(C)CC(N)(C#N)N(C)C | C=C(C)CC([NH3+])(C#N)N(C)C | 898
amino: CN(C)C(N)(C#N)CN | CN(C)C([NH3+])(C#N)CN | 913
acetamido: CC(=O)NCC(N)(C#N)N(C)C | CC(=O)NCC([NH3+])(C#N)N(C)C | 932